# Calculated conformers (isolated molecules, atoms numbered as in the SMILES, hydrogens last, machine-learned potential, ±0.004 eV)

## CS(=O)(=O)[C@H]1[C@H]2C=CC=C[C@H]21

| conformer | shape | ΔE (eV) |
| --- | --- | --- |
| 1 | C1-S2-C5-C6 -133° | 0.000 |
| 2 | C1-S2-C5-C6 -90° | 0.055 |
| 3 | C1-S2-C5-C6 142° | 0.105 |

## CS(=O)(=O)[C@@H]1[C@H]2C=CC=C[C@H]21

| conformer | shape | ΔE (eV) |
| --- | --- | --- |
| 1 | C1-S2-C5-C6 -80° | 0.000 |
| 2 | C1-S2-C5-C6 63° | 0.213 |

## C[S@](=O)[C@@H]1[C@H]2C=CC=C[C@H]21

| conformer | shape | ΔE (eV) |
| --- | --- | --- |
| 1 | C1-S2-C4-C5 149° | 0.000 |
| 2 | C1-S2-C4-C5 -94° | 0.056 |